Enthalpies of isomers, computed (gas phase, 298.15 K, machine-learned potential, ±0.02 eV)

C5H6F3NOS

isomer: relative enthalpy (eV)
- CC(=O)NC(=S)CC(F)(F)F: 0.000
- CC(=O)NCC(=S)C(F)(F)F: 0.600

C5H12N2O4S

- CS(=O)(=O)CNC(=O)[C@H](N)CO: 0.000
- CS(=O)(=O)[C@H](N)C(=O)NCCO: 0.065
- COC(=O)CS(=O)(=O)NCCN: 0.325
- CS(=O)(=O)[C@H](N)C(=O)OCCN: 0.413
- CO[C@H](N)C(=O)NCS(C)(=O)=O: 0.437
- COCNC(=O)[C@H](N)S(C)(=O)=O: 0.440
- CS(=O)(=O)COC(=O)[C@H](N)CN: 0.502
- C[C@H](O[C@H]1CNCO1)S(N)(=O)=O: 0.847
- CN(C)N[C@H](C(=O)O)S(C)(=O)=O: 1.431
- CO[C@]1(S(N)(=O)=O)CCON1C: 2.735
- CC(C)CS(=O)(=O)NC[N+](=O)[O-]: 2.870